Conformers (computed, gas phase, atoms numbered as in the SMILES, hydrogens last, from a machine-learned potential, ±0.004 eV)

O=C(c1ccc(NCF)nc1)[C@]12CCCCC[C@@H]1CCSC2

conformer: shape | relative energy (eV)
- 1: O1-C2-C3-C4 -147°; C5-C6-N7-C8 165°; C6-N7-C8-F9 -79°; O1-C2-C12-C13 104°; C2 on C12 axial; C13 on C12 equatorial; C17 on C18 equatorial | 0.000
- 2: O1-C2-C3-C4 26°; C5-C6-N7-C8 -165°; C6-N7-C8-F9 79°; O1-C2-C12-C13 118°; C2 on C12 axial; C13 on C12 equatorial; C17 on C18 equatorial | 0.019
- 3: O1-C2-C3-C4 -149°; C5-C6-N7-C8 -6°; C6-N7-C8-F9 -70°; O1-C2-C12-C13 109°; C2 on C12 axial; C13 on C12 equatorial; C17 on C18 equatorial | 0.048
- 4: O1-C2-C3-C4 -6°; C5-C6-N7-C8 165°; C6-N7-C8-F9 -77°; O1-C2-C12-C13 121° | 0.215

O=C(c1ccc(NO)cc1)N(/C=N/O)c1cnc(OC(F)(F)F)s1

- 1: O1-C2-C3-C4 -35°; C5-C6-N7-O8 25°; C6-N7-O8-H28 -122°; O1-C2-N11-C12 -10°; C2-N11-C12-N13 171° | 0.000
- 2: O1-C2-C3-C4 -139°; C5-C6-N7-O8 25°; C6-N7-O8-H28 -122°; O1-C2-N11-C12 4°; C2-N11-C12-N13 -169° | 0.025
- 3: O1-C2-C3-C4 -141°; C5-C6-N7-O8 -25°; C6-N7-O8-H28 123°; O1-C2-N11-C12 -153°; C2-N11-C12-N13 176° | 0.093
- 4: O1-C2-C3-C4 38°; C5-C6-N7-O8 25°; C6-N7-O8-H28 -122°; O1-C2-N11-C12 -163°; C2-N11-C12-N13 -172° | 0.122

O=C(c1ccc(O)cc1)c1cc2c(cn1)CC2

- 1: O1-C2-C3-C4 -17°; C5-C6-O7-H20 0°; O1-C2-C10-C11 -25° | 0.000
- 2: O1-C2-C3-C4 18°; C5-C6-O7-H20 179°; O1-C2-C10-C11 25° | 0.002

O=C(c1ccc2c(c1)CCCC2)c1cnno1

- 1: O1-C2-C3-C4 -16°; O1-C2-C13-C14 -18° | 0.000
- 2: O1-C2-C3-C4 -16°; O1-C2-C13-C14 -16° | 0.001
- 3: O1-C2-C3-C4 -164°; O1-C2-C13-C14 14° | 0.004
- 4: O1-C2-C3-C4 -155°; O1-C2-C13-C14 -151° | 0.056
- 5: O1-C2-C3-C4 24°; O1-C2-C13-C14 -151° | 0.056

O=C(c1ccc2c(c1)CCCC2)n1ncc(F)n1

- 1: O1-C2-C3-C4 27°; O1-C2-N13-N14 -157° | 0.000
- 2: O1-C2-C3-C4 -149°; O1-C2-N13-N14 -158° | 0.001
- 3: O1-C2-C3-C4 26°; O1-C2-N13-N14 16° | 0.001
- 4: O1-C2-C3-C4 -148°; O1-C2-N13-N14 -157° | 0.098
- 5: O1-C2-C3-C4 27°; O1-C2-N13-N14 -159° | 0.100

O=C(c1ccc2c(c1)NCC2)c1c[nH]cn1

- 1: O1-C2-C3-C4 173°; O1-C2-C12-C13 -4° | 0.000
- 2: O1-C2-C3-C4 162°; O1-C2-C12-C13 -10° | 0.001
- 3: O1-C2-C3-C4 -166°; O1-C2-C12-C13 11° | 0.003
- 4: O1-C2-C3-C4 15°; O1-C2-C12-C13 9° | 0.005
- 5: O1-C2-C3-C4 -148°; O1-C2-C12-C13 -154° | 0.117